Computed tautomeric equilibria (isolated molecules, 298.15 K, from a machine-learned potential, ±0.018 eV):

tautomer A	tautomer B	ΔH (A to B) (eV)	ΔG (A to B) (eV)	B at equilibrium (%)
O=CC1CCCCC1S	OC=C1CCCCC1S	0.332	0.338	<1